## Geometry (calculated, isolated molecules, Å, at the energy minimum)

37
C14H21NO
H -6.81 0.03 1.84
C 3.20 -1.30 -1.55
H 1.20 -0.22 1.91
C 2.87 0.08 0.56
H 4.19 -3.07 -1.30
H -3.74 1.86 1.78
H 0.52 -0.29 -1.80
H 0.11 1.41 -1.90
H 2.41 2.06 -1.33
C 3.19 0.10 -0.93
H 2.42 1.01 -2.74
H -5.89 1.40 1.17
C 1.40 -0.26 0.84
C -1.57 -0.81 0.04
C -0.99 0.41 0.40
C 0.76 0.69 -1.39
H 2.24 -1.79 -1.38
H 5.15 -1.76 -1.18
C -1.80 1.35 1.02
H -0.97 -1.57 -0.45
H 4.20 0.50 -1.05
C -3.70 -0.12 0.93
H -5.46 0.73 2.77
C 0.46 0.70 0.11
C -2.90 -1.08 0.30
N 4.24 -2.12 -0.94
C -5.83 0.48 1.77
H -3.35 -2.03 0.03
O -5.00 -0.48 1.14
C -3.15 1.10 1.29
H 3.52 -0.64 1.06
C 2.22 1.03 -1.66
H -1.38 2.30 1.31
H 3.09 1.06 0.98
H 1.18 -1.28 0.53
H 0.67 1.71 0.48
H 3.31 -1.19 -2.64

Structure: COc1ccc([C@@H]2CC[C@H](CN)CC2)cc1

33
C13H18O2
C -2.55 -0.57 -0.47
H -0.89 2.47 -0.68
H -3.13 -0.41 -2.53
C -2.28 0.92 -0.23
C 0.13 0.20 1.30
H 3.69 1.03 0.09
C -0.99 -0.52 -2.42
C 1.58 1.18 -0.32
C -2.37 -0.93 -1.94
H 1.07 -0.73 2.98
C -0.77 0.98 -2.21
H -2.40 1.16 0.83
C 0.27 0.89 0.10
C 2.52 0.09 1.61
C 1.24 -0.20 2.06
O 3.66 -0.25 2.26
H 1.74 1.74 -1.23
C -0.91 1.37 -0.73
H -3.56 -0.83 -0.15
H -1.97 -2.81 -1.67
H -1.53 1.53 -2.78
H -1.85 -1.19 0.11
H 3.02 -1.93 3.29
H -0.85 -0.03 1.68
C 2.68 0.80 0.42
H 0.20 1.28 -2.61
H -0.88 -0.78 -3.47
H -3.03 1.49 -0.76
C 3.52 -0.98 3.46
H 4.53 -1.16 3.83
H 2.96 -0.41 4.21
O -2.62 -2.31 -2.17
H -0.24 -1.08 -1.86

Structure: COc1ccc([C@@H]2CC[C@H](O)CC2)cc1

33
C13H18O2
H -2.08 -0.62 1.12
C -0.74 -0.33 -0.54
H 3.08 4.55 1.37
H 3.77 4.50 3.01
H -2.51 -4.08 -2.90
C -1.57 -1.23 0.37
H 1.00 3.76 0.88
C -1.08 -1.99 -2.41
C -2.59 -2.04 -0.42
H -1.42 0.36 -1.05
H 0.66 -1.85 -1.15
H 2.01 4.50 2.80
C 2.18 0.68 1.69
C 1.09 2.69 0.92
H -1.24 -3.59 -1.00
H -3.30 -1.38 -0.92
O 3.03 2.74 2.39
C 0.25 0.51 0.23
H 1.36 -1.16 1.02
H 0.52 -0.53 -2.29
H 2.97 0.23 2.27
H -0.91 -1.90 0.92
C -0.06 -1.18 -1.62
C 2.10 2.08 1.66
C 0.18 1.89 0.21
C -1.91 -2.87 -1.49
O -2.92 -3.57 -2.20
C 2.95 4.15 2.38
H -3.16 -2.70 0.23
H -0.59 2.38 -0.36
C 1.28 -0.08 0.98
H -0.58 -2.60 -3.17
H -1.76 -1.32 -2.94

Structure: COc1ccc([C@@H]2CC[C@@H](O)CC2)cc1

33
C13H18OS
H 0.98 -1.28 -1.65
H 2.25 -0.57 -0.68
H 0.40 -0.18 -3.94
H -1.84 -2.87 1.64
H -0.42 -1.27 5.51
C 0.04 0.48 1.83
H 0.90 1.47 -0.36
H -1.44 1.56 -1.14
C -0.17 1.60 -2.89
H -1.25 0.01 -1.93
H -0.97 1.83 -3.59
H 0.56 1.43 1.90
H 2.72 -0.29 -3.12
H 2.04 2.57 -4.51
H 0.30 2.55 -2.61
H -0.97 -1.82 -0.41
H -0.30 0.39 3.95
C -0.13 -0.11 0.59
C -0.82 -1.33 0.54
C -1.48 -1.38 5.26
C 0.40 0.54 -0.66
O -1.64 -1.98 4.00
C 0.88 0.73 -3.58
C 1.44 -0.33 -1.37
S 1.51 1.49 -5.10
H 2.53 1.27 -2.32
C -0.71 0.92 -1.64
C -1.31 -1.93 1.68
C -1.13 -1.32 2.93
H -1.95 -2.04 5.98
H -1.96 -0.40 5.30
C 2.00 0.35 -2.61
C -0.45 -0.10 3.00

Structure: COc1ccc([C@@H]2CC[C@@H](S)CC2)cc1

29
C9H17F2P
F -2.50 -1.21 -3.01
H -1.46 -0.63 0.93
H 1.10 3.35 -0.01
F -2.82 -2.64 -1.39
C -0.27 -2.07 -0.17
H 0.45 0.29 3.48
C -0.41 -0.91 0.81
C -0.67 -1.69 -1.60
H -0.87 -2.92 0.16
H -1.07 1.08 -1.04
H -0.06 -1.24 1.79
H -2.57 -0.69 -1.10
H 0.57 1.55 -1.42
H 2.01 0.69 2.73
H 1.54 3.68 1.66
H -0.44 -2.51 -2.27
C 0.09 -0.44 -2.05
H 1.15 -0.71 -2.13
H 2.37 2.39 0.78
P 0.12 1.72 1.53
H 1.15 1.89 3.71
C -0.04 0.72 -1.06
H 0.77 -2.40 -0.19
H 1.45 0.07 0.34
C 0.38 0.32 0.35
C 1.41 2.89 0.92
C 1.03 1.08 3.00
H -0.24 -0.14 -3.04
C -2.16 -1.49 -1.72

Structure: CP(C)[C@@H]1CC[C@H](C(F)F)CC1

29
C9H17F2P
H -1.58 -0.40 -2.48
H -0.88 1.61 -1.21
H -0.58 0.61 1.03
F -1.81 -2.90 -2.90
C 0.09 -1.95 0.12
C 0.98 -0.76 0.48
H 2.08 2.64 2.91
H 0.52 0.74 -1.81
F -0.69 -4.16 -1.51
H 0.36 -1.86 -2.01
C -0.32 0.69 -1.10
H 0.65 1.60 3.00
C 0.25 0.57 0.32
H 1.86 -0.76 -0.17
P 1.39 1.98 0.68
C -1.37 -2.98 -1.61
H -0.71 3.10 1.34
C -1.21 -0.50 -1.46
H 0.65 -2.88 0.22
H -2.24 -3.04 -0.96
H -0.16 3.62 -0.26
H -0.75 -2.00 0.83
H 2.25 0.90 2.69
C -0.46 -1.82 -1.29
H 1.34 -0.88 1.50
C 1.60 1.75 2.49
H -2.08 -0.50 -0.80
C 0.16 3.36 0.74
H 0.64 4.23 1.18

Structure: CP(C)[C@@H]1CC[C@@H](C(F)F)CC1